# Bonds broken and formed (computed, gas phase, 298.15 K, bond dissociation enthalpies in kcal/mol, machine-learned potential, ±0.5 kcal/mol)

N#CCC(=O)Br + ammonia, N → NCC(=O)Br + hydrogen cyanide, C#N: ΔH 8.4 kcal/mol
  broken: C-C in N#CCC(=O)Br 110.1, N-H in ammonia, N 107.2
  formed: C-N in NCC(=O)Br 82.6, C-H in hydrogen cyanide, C#N 126.3

O=C(Br)CC(F)(F)F + methane, C → bromomethane, CBr + O=CCC(F)(F)F: ΔH 12.3 kcal/mol
  broken: Br-C in O=C(Br)CC(F)(F)F 67.8, C-H in methane, C 104.7
  formed: Br-C in bromomethane, CBr 70.2, C-H in O=CCC(F)(F)F 90.0

O=C(Br)CCCO + chloromethane, CCl → CC(O)CCC(=O)Br + hydrogen chloride, Cl: ΔH -11.8 kcal/mol
  broken: C-H in O=C(Br)CCCO 94.5, C-Cl in chloromethane, CCl 83.6
  formed: C-C in CC(O)CCC(=O)Br 86.9, H-Cl in hydrogen chloride, Cl 103.0